# Conformers, computed (isolated molecules, atoms numbered as in the SMILES, hydrogens last, from a machine-learned potential, ±0.1 kcal/mol)

## O=C(CS)[C@H](O)CCO

conformer: shape, energy above the lowest (kcal/mol)
- 1: O1-C2-C3-S4 -91°; C2-C3-S4-H12 60°; O1-C2-C5-O6 0°; C2-C5-O6-H14 4°; C2-C5-C7-C8 56°; hydrogen bond O6-H···O1 1.97 Å, 0.00
- 2: O1-C2-C3-S4 17°; C2-C3-S4-H12 -29°; O1-C2-C5-O6 -1°; C2-C5-O6-H14 4°; C2-C5-C7-C8 56°; hydrogen bond O6-H···O1 1.97 Å, 0.88
- 3: O1-C2-C3-S4 109°; C2-C3-S4-H12 74°; O1-C2-C5-O6 165°; C2-C5-O6-H14 -167°; C2-C5-C7-C8 -166°; hydrogen bond O6-H···O9 1.94 Å, 1.44
- 4: O1-C2-C3-S4 -1°; C2-C3-S4-H12 1°; O1-C2-C5-O6 -178°; C2-C5-O6-H14 -164°; C2-C5-C7-C8 -168°; hydrogen bond O6-H···O9 1.93 Å, 1.87
- 5: O1-C2-C3-S4 -132°; C2-C3-S4-H12 -68°; O1-C2-C5-O6 2°; C2-C5-O6-H14 -2°; C2-C5-C7-C8 -167°; hydrogen bond O6-H···O1 2.00 Å, 2.25

## C[Si](C)(C)[C@]1(C(N)=O)CO[C@H]2C[C@H](F)N[C@H]21

- 1: C1-Si2-C5-C6 -161°; Si2-C5-C6-N7 -88°; C5-C6-N7-H26 -174°, 0.00
- 2: C1-Si2-C5-C6 171°; Si2-C5-C6-N7 -149°; C5-C6-N7-H26 -21°; hydrogen bond N7-H···O10 2.15 Å, 0.66
- 3: C1-Si2-C5-C6 -82°; Si2-C5-C6-N7 87°; C5-C6-N7-H26 176°; hydrogen bond N7-H···N15 1.96 Å, 2.63
- 4: C1-Si2-C5-C6 51°; Si2-C5-C6-N7 84°; C5-C6-N7-H26 13°, 5.30

## C[Si](C)(C)[C@]1(C(N)=O)CO[C@H]2C[C@@H](F)N[C@H]21

- 1: C1-Si2-C5-C6 -59°; Si2-C5-C6-N7 -96°; C5-C6-N7-H26 -22°; hydrogen bond N15-H···O8 2.16 Å, 0.00
- 2: C1-Si2-C5-C6 -64°; Si2-C5-C6-N7 85°; C5-C6-N7-H26 -167°, 2.95
- 3: C1-Si2-C5-C6 -164°; Si2-C5-C6-N7 118°; C5-C6-N7-H26 27°; hydrogen bond N7-H···N15 1.97 Å, 4.50

## C[Si](C)(C)[C@]1(C(N)=O)CO[C@H]2C[C@@H](F)N[C@@H]21

- 1: C1-Si2-C5-C6 -179°; Si2-C5-C6-N7 95°; C5-C6-N7-H26 174°, 0.00
- 2: C1-Si2-C5-C6 63°; Si2-C5-C6-N7 92°; C5-C6-N7-H26 178°, 1.06
- 3: C1-Si2-C5-C6 179°; Si2-C5-C6-N7 -169°; C5-C6-N7-H26 -176°, 4.91
- 4: C1-Si2-C5-C6 -52°; Si2-C5-C6-N7 -80°; C5-C6-N7-H26 177°, 6.53

## C[Si](C)(C)[C@]1(C(N)=O)CO[C@@H]2C[C@H](F)N[C@H]21

- 1: C1-Si2-C5-C6 -50°; Si2-C5-C6-N7 102°; C5-C6-N7-H26 178°; hydrogen bond N7-H···N15 2.02 Å, 0.00
- 2: C1-Si2-C5-C6 74°; Si2-C5-C6-N7 -78°; C5-C6-N7-H26 -1°; hydrogen bond N15-H···O8 2.13 Å, 4.02
- 3: C1-Si2-C5-C6 173°; Si2-C5-C6-N7 -104°; C5-C6-N7-H26 -179°; hydrogen bond N15-H···O8 2.18 Å, 4.75
- 4: C1-Si2-C5-C6 164°; Si2-C5-C6-N7 -137°; C5-C6-N7-H26 -174°, 4.92

## C#Cc1ncc([C@H](C)c2nncn2Cc2cscn2)o1

- 1: C5-C6-C7-C8 48°; C6-C7-C9-N10 113°; C12-N13-C14-C15 -82°; N13-C14-C15-C16 -1°, 0.00
- 2: C5-C6-C7-C8 102°; C6-C7-C9-N10 92°; C12-N13-C14-C15 -104°; N13-C14-C15-C16 -119°, 0.22
- 3: C5-C6-C7-C8 88°; C6-C7-C9-N10 81°; C12-N13-C14-C15 -115°; N13-C14-C15-C16 33°, 0.57
- 4: C5-C6-C7-C8 -4°; C6-C7-C9-N10 -128°; C12-N13-C14-C15 73°; N13-C14-C15-C16 117°, 0.75
- 5: C5-C6-C7-C8 -161°; C6-C7-C9-N10 -137°; C12-N13-C14-C15 -95°; N13-C14-C15-C16 -123°, 2.88